## Bonds broken and formed, calculated (gas phase, 298.15 K, bond dissociation enthalpies in kJ/mol, machine-learned potential, ±2 kJ/mol)

O=[N+]([O-])C1CCCC(Cl)N1 + chloromethane, CCl → CC1(Cl)CCCC([N+](=O)[O-])N1 + hydrogen chloride, Cl
Broken: C-H in O=[N+]([O-])C1CCCC(Cl)N1 393.0, C-Cl in chloromethane, CCl 349.7
Formed: C-C in CC1(Cl)CCCC([N+](=O)[O-])N1 363.2, H-Cl in hydrogen chloride, Cl 431.1
ΔH = 742.7 - 794.3 = -51.6 kJ/mol